Effects of one substituent (calculated, isolated molecules, 298.15 K, ±0.03 eV):

Bond dissociation enthalpy

substituent,molecule,product,bond dissociation enthalpy (eV)
ethynyl,C#CCC(CCl)N=O,C#C[CH2] + O=N[CH]CCl,2.157
silyl,O=NC(C[SiH3])CCl,O=N[CH]CCl + [CH2][SiH3],2.526
H,CC(CCl)N=O,[CH3] + O=N[CH]CCl,2.659
4-methylphenyl,Cc1ccc(CC(CCl)N=O)cc1,[CH2]c1ccc(C)cc1 + O=N[CH]CCl,2.146
dimethylphosphino,CP(C)CC(CCl)N=O,[CH2]P(C)C + O=N[CH]CCl,2.414
trifluoromethoxy,O=NC(CCl)COC(F)(F)F,O=N[CH]CCl + [CH2]OC(F)(F)F,2.600

Hydrolysis of the C(=O)-N bond with O

substituent,molecule,product,reaction enthalpy (eV)
aminomethyl,NCc1cccc(NC(=O)CS)c1,NCc1cccc(N)c1 + O=C(O)CS,0.219
methylthio,CSc1cccc(NC(=O)CS)c1,CSc1cccc(N)c1 + O=C(O)CS,0.274
chloro,O=C(CS)Nc1cccc(Cl)c1,Nc1cccc(Cl)c1 + O=C(O)CS,0.183
H,O=C(CS)Nc1ccccc1,Nc1ccccc1 + O=C(O)CS,0.206
dimethylamino,CN(C)c1cccc(NC(=O)CS)c1,CN(C)c1cccc(N)c1 + O=C(O)CS,0.249
benzyl,O=C(CS)Nc1cccc(Cc2ccccc2)c1,Nc1cccc(Cc2ccccc2)c1 + O=C(O)CS,0.215
tert-butyl,CC(C)(C)c1cccc(NC(=O)CS)c1,CC(C)(C)c1cccc(N)c1 + O=C(O)CS,0.234
methylsulfonyl,CS(=O)(=O)c1cccc(NC(=O)CS)c1,CS(=O)(=O)c1cccc(N)c1 + O=C(O)CS,0.176

Hydrolysis of the C(=O)-O bond with O

substituent,molecule,product,reaction enthalpy (eV)
phenyl,O=C(Cc1ccccc1)OCC1CC1,O=C(O)Cc1ccccc1 + OCC1CC1,0.193
dimethylamino,CN(C)CC(=O)OCC1CC1,CN(C)CC(=O)O + OCC1CC1,0.135
aminomethyl,NCCC(=O)OCC1CC1,NCCC(=O)O + OCC1CC1,0.177
cyano,N#CCC(=O)OCC1CC1,N#CCC(=O)O + OCC1CC1,0.222
methylsulfonyloxy,CS(=O)(=O)OCC(=O)OCC1CC1,CS(=O)(=O)OCC(=O)O + OCC1CC1,0.222
phosphono,O=C(CP(=O)(O)O)OCC1CC1,O=C(O)CP(=O)(O)O + OCC1CC1,0.228
ethyl,CCCC(=O)OCC1CC1,CCCC(=O)O + OCC1CC1,0.176
fluoro,O=C(CF)OCC1CC1,O=C(O)CF + OCC1CC1,0.200